## Electron affinities of radicals, calculated (gas phase, 298.15 K, from a machine-learned potential, ±0.5 kcal/mol)

radical	anion	electron affinity (kcal/mol)
O=C(O)[CH]O[SiH2]B(O)O	O=C(O)[CH-]O[SiH2]B(O)O	51.8
[CH2]S(=O)(=O)N1CCOC(Cl)C1	[CH2-]S(=O)(=O)N1CCOC(Cl)C1	58.0